Conformers, computed (isolated molecules, atoms numbered as in the SMILES, hydrogens last, ±0.004 eV)

CS[C@H]1C[C@@H]1CN:

conformer	shape	energy above the lowest (eV)
1	C1-S2-C3-C4 -142°; C4-C5-C6-N7 -155°; C5-C6-N7-H17 -179°	0.000
2	C1-S2-C3-C4 -144°; C4-C5-C6-N7 -153°; C5-C6-N7-H17 54°	0.010
3	C1-S2-C3-C4 74°; C4-C5-C6-N7 -151°; C5-C6-N7-H17 54°	0.012
4	C1-S2-C3-C4 75°; C4-C5-C6-N7 -154°; C5-C6-N7-H17 178°	0.022
5	C1-S2-C3-C4 -143°; C4-C5-C6-N7 85°; C5-C6-N7-H17 -61°	0.028

CS[C@H]1C[C@H]1Cc1ccccc1:

conformer	shape	energy above the lowest (eV)
1	C1-S2-C3-C4 -163°; C4-C5-C6-C7 151°; C5-C6-C7-C8 53°	0.000
2	C1-S2-C3-C4 -149°; C4-C5-C6-C7 -77°; C5-C6-C7-C8 -86°	0.032
3	C1-S2-C3-C4 -156°; C4-C5-C6-C7 162°; C5-C6-C7-C8 -179°	0.033
4	C1-S2-C3-C4 71°; C4-C5-C6-C7 163°; C5-C6-C7-C8 89°	0.035
5	C1-S2-C3-C4 73°; C4-C5-C6-C7 -84°; C5-C6-C7-C8 -81°	0.052

CS[C@H]1C[C@@H]1Cc1ccccc1:

conformer	shape	energy above the lowest (eV)
1	C1-S2-C3-C4 -142°; C4-C5-C6-C7 -149°; C5-C6-C7-C8 -78°	0.000
2	C1-S2-C3-C4 -144°; C4-C5-C6-C7 84°; C5-C6-C7-C8 -90°	0.054
3	C1-S2-C3-C4 74°; C4-C5-C6-C7 -155°; C5-C6-C7-C8 -94°	0.055
4	C1-S2-C3-C4 75°; C4-C5-C6-C7 85°; C5-C6-C7-C8 -95°	0.056

CS[C@H]1C[C@H]1OC(C)=O:

conformer	shape	energy above the lowest (eV)
1	C1-S2-C3-C4 -168°; C4-C5-O6-C7 151°; C5-O6-C7-C8 -175°	0.000
2	C1-S2-C3-C4 -144°; C4-C5-O6-C7 -87°; C5-O6-C7-C8 178°	0.069
3	C1-S2-C3-C4 -143°; C4-C5-O6-C7 -89°; C5-O6-C7-C8 178°	0.070
4	C1-S2-C3-C4 66°; C4-C5-O6-C7 152°; C5-O6-C7-C8 -175°	0.071
5	C1-S2-C3-C4 79°; C4-C5-O6-C7 -89°; C5-O6-C7-C8 178°	0.103

CS[C@H]1C[C@@H]1Oc1ccccc1:

conformer	shape	energy above the lowest (eV)
1	C1-S2-C3-C4 73°; C4-C5-O6-C7 -152°; C5-O6-C7-C8 4°	0.000
2	C1-S2-C3-C4 -145°; C4-C5-O6-C7 82°; C5-O6-C7-C8 -180°	0.020
3	C1-S2-C3-C4 -156°; C4-C5-O6-C7 -154°; C5-O6-C7-C8 176°	0.028
4	C1-S2-C3-C4 72°; C4-C5-O6-C7 81°; C5-O6-C7-C8 -179°	0.033

CS[C@H]1C[C@@H]1S:

conformer	shape	energy above the lowest (eV)
1	C1-S2-C3-C4 -146°; C4-C5-S6-H14 -145°	0.000
2	C1-S2-C3-C4 -147°; C4-C5-S6-H14 69°	0.009
3	C1-S2-C3-C4 73°; C4-C5-S6-H14 -146°	0.020
4	C1-S2-C3-C4 75°; C4-C5-S6-H14 72°	0.035
5	C1-S2-C3-C4 -146°; C4-C5-S6-H14 -30°	0.094